**Computed geometry of CC(C)[C@@H]1C=CCC[C@@H]1S, C9H16S (gas phase, Å, at the energy minimum)**

Rotational constants (GHz): 1.586, 0.934, 0.717

26
CC(C)[C@@H]1C=CCC[C@@H]1S
C 0.00 -0.18 2.34
C -0.61 -0.57 1.00
H -0.59 0.96 -3.48
H -2.45 -0.26 -2.56
C 1.52 -0.36 2.34
H -0.69 2.12 -2.16
C -0.09 0.37 -0.10
H -2.61 0.73 -1.12
H 1.96 0.18 3.18
H -2.41 -1.02 -0.98
S -0.37 -2.34 0.63
H -0.48 1.36 0.16
C -0.23 1.19 -2.48
C 2.13 0.11 1.06
C -2.11 -0.14 -1.54
H -0.12 -0.86 -1.85
H 1.77 -1.41 2.50
H -1.69 -0.48 1.07
H 0.93 -2.26 0.31
H 3.21 0.16 1.01
H 0.85 1.35 -2.55
H -0.45 -0.77 3.14
H 1.95 0.75 -0.91
C -0.59 0.06 -1.52
C 1.42 0.43 -0.03
H -0.24 0.87 2.52